Enthalpies of isomers of C6H13N, calculated (isolated molecules, 298.15 K, ±0.014 eV)

isomer,ΔH relative to the lowest isomer listed (eV)
C[C@@H](N)CC1CC1,0.770
C=C[C@@H](C)CCN,0.601
CCCC(=N)CC,0.126
CC(=N)C(C)(C)C,0.000